Electron affinities of radicals (computed, isolated molecules, 298.15 K, from a machine-learned potential, ±0.5 kcal/mol)

radical: anion; electron affinity (kcal/mol)
- [CH2]C(=O)c1ccc(C(C)(C)C)[nH]1: [CH2-]C(=O)c1ccc(C(C)(C)C)[nH]1; 46.4
- CC(=O)C1=CC=C(C(C)(C)C)[N]1: CC(=O)c1ccc(C(C)(C)C)[n-]1; 63.7
- O=C1[CH]C(C(F)(F)F)CCN1c1ccccc1: O=C1[CH-]C(C(F)(F)F)CCN1c1ccccc1; 50.8
- COP([O])(=O)OCC1CO1: COP(=O)([O-])OCC1CO1; 102.6
- [O]P(=O)(O)OCC(O)O: O=P([O-])(O)OCC(O)O; 113.7
- [NH]C(=O)c1cccc(C(N)=O)c1: [NH-]C(=O)c1cccc(C(N)=O)c1; 77.1
- COc1nc2ncnc(Cl)c2nc1CC[O]: COc1nc2ncnc(Cl)c2nc1CC[O-]; 57.6
- O=C1[CH]CCC1c1ccc([N+](=O)[O-])cc1: O=C1[CH-]CCC1c1ccc([N+](=O)[O-])cc1; 53.2
- O=C1CCC[C]1c1ccc([N+](=O)[O-])cc1: O=C1CCC[C-]1c1ccc([N+](=O)[O-])cc1; 63.1
- [CH2]C(=O)Oc1cc(=O)[nH]c(=O)[nH]1: [CH2-]C(=O)Oc1cc(=O)[nH]c(=O)[nH]1; 75.1
- CC(=O)OC1=CC(=O)[N]C(=O)N1: CC(=O)Oc1cc(=O)[n-]c(=O)[nH]1; 93.8
- CC(=O)OC1=CC(=O)NC(=O)[N]1: CC(=O)Oc1cc(=O)[nH]c(=O)[n-]1; 88.3